**Electron affinities of radicals, computed (gas phase, 298.15 K, ±0.02 eV)**

radical                anion                   electron affinity (eV)
[CH2]C(=O)c1ccccc1C=C  C=Cc1ccccc1C([CH2-])=O  2.156
C=Cc1ccccc1C[NH]       C=Cc1ccccc1C[NH-]       1.146
C=Cc1ccccc1C[O]        C=Cc1ccccc1C[O-]        2.257
C=Cc1ccccc1[NH]        C=Cc1ccccc1[NH-]        1.783
C=Cc1ccccc1[O]         C=Cc1ccccc1[O-]         2.397
C=Cc1ccccc1[S]         C=Cc1ccccc1[S-]         2.482